Bond dissociation enthalpies, calculated (isolated molecules, 298.15 K, ±0.02 eV):

**OB(O)c1sccc1F**

bond: radicals formed | bond dissociation enthalpy (eV)
O-H: [O]B(O)c1sccc1F + hydrogen atom ([H]) | 4.916
C-H: OB(O)c1sc[c]c1F + hydrogen atom ([H]) | 5.076
C-H: OB(O)c1s[c]cc1F + hydrogen atom ([H]) | 5.083
C-F: OB(O)c1[c]ccs1 + fluorine atom ([F]) | 5.274
C-B: O[B]O + Fc1[c]scc1 | 5.482
B-O: hydroxyl radical ([OH]) + O[B]c1sccc1F | 6.287

**C=C(C)CN=C(CCCl)OC**

C-N: [CH2]C(=C)C + COC(=[N])CCCl | 2.948
C-O: C=C(C)CN=C([O])CCCl + methyl radical ([CH3]) | 3.205
C-H: C=C(C)[CH]N=C(CCCl)OC + hydrogen atom ([H]) | 3.442
C-C: [CH2]C(=NCC(=C)C)OC + [CH2]Cl | 3.568
C-Cl: [CH2]CC(=NCC(=C)C)OC + chlorine atom ([Cl]) | 3.696
C-C: C=[C]C + [CH2]N=C(CCCl)OC | 3.838
C-H: [CH2]C(=C)CN=C(CCCl)OC + hydrogen atom ([H]) | 3.886
C-H: C=C(C)CN=C([CH]CCl)OC + hydrogen atom ([H]) | 4.046
C-C: C=C(C)CN=[C]OC + [CH2]CCl | 4.068
C-O: C=C(C)CN=[C]CCCl + methoxy radical (C[O]) | 4.163
C-H: C=C(C)CN=C(C[CH]Cl)OC + hydrogen atom ([H]) | 4.253
C-H: [CH2]OC(CCCl)=NCC(=C)C + hydrogen atom ([H]) | 4.320
C-C: C=[C]CN=C(CCCl)OC + methyl radical ([CH3]) | 4.339
C-H: [CH]=C(C)CN=C(CCCl)OC + hydrogen atom ([H]) | 4.871

**C1CC2CC2C1**

C-H: [CH]1CCC2CC12 + hydrogen atom ([H]) | 4.194
C-H: [CH]1CC2CC2C1 + hydrogen atom ([H]) | 4.224
C-H: [CH]1C2CCCC12 + hydrogen atom ([H]) | 4.649
C-H: C1C[C]2CC2C1 + hydrogen atom ([H]) | 4.734